Bond lengths and angles of CC(C)(C)[C@@H](C=O)Cc1ccc(Cl)cc1, calculated (gas phase, atoms numbered as in the SMILES, hydrogens last)

bond      length (Å)
C1-C2     1.528
C2-C3     1.527
C2-C4     1.531
C2-C5     1.557
C5-C6     1.514
C6=O7     1.209
C5-C8     1.533
C8-C9     1.506
C9:C10    1.394
C10:C11   1.391
C11:C12   1.387
C12-Cl13  1.733
C12:C14   1.388
C14:C15   1.389
C15:C9    1.396
C1-H16    1.091
C1-H17    1.089
C1-H18    1.091
C3-H19    1.089
C3-H20    1.091
C3-H21    1.090
C4-H22    1.092
C4-H23    1.090
C4-H24    1.090
C5-H25    1.096
C6-H26    1.103
C8-H27    1.089
C8-H28    1.089
C10-H29   1.081
C11-H30   1.080
C14-H31   1.080
C15-H32   1.083

angle       value (degrees)
C1-C2-C3    109.8
C1-C2-C4    107.9
C1-C2-C5    109.3
C3-C2-C4    109.1
C3-C2-C5    110.9
C4-C2-C5    109.8
C2-C5-C6    110.0
C2-C5-C8    114.4
C6-C5-C8    110.2
C5-C6-O7    124.1
C5-C8-C9    111.7
C8-C9-C10   121.5
C8-C9-C15   120.1
C10-C9-C15  118.4